# Computed bond lengths and angles (isolated molecules, atoms numbered as in the SMILES, hydrogens last)

## COC(=O)[C@@H]1C=C1N

| bond | length (Å) |
| --- | --- |
| C1-O2 | 1.430 |
| O2-C3 | 1.345 |
| C3=O4 | 1.206 |
| C3-C5 | 1.493 |
| C5-C6 | 1.518 |
| C6=C7 | 1.291 |
| C7-N8 | 1.362 |
| C7-C5 | 1.487 |

| angle | value (degrees) |
| --- | --- |
| C1-O2-C3 | 114.4 |
| O2-C3-O4 | 123.3 |
| O2-C3-C5 | 111.1 |
| O4-C3-C5 | 125.5 |
| C3-C5-C6 | 118.9 |
| C3-C5-C7 | 117.4 |
| C6-C5-C7 | 50.9 |
| C5-C6-C7 | 63.3 |
| C6-C7-N8 | 153.7 |
| C6-C7-C5 | 65.8 |
| N8-C7-C5 | 140.2 |

## FC(F)(F)c1cnc(Br)cn1

| bond | length (Å) |
| --- | --- |
| F1-C2 | 1.331 |
| C2-F3 | 1.337 |
| C2-F4 | 1.331 |
| C2-C5 | 1.508 |
| C5:C6 | 1.384 |
| C6:N7 | 1.340 |
| N7:C8 | 1.313 |
| C8-Br9 | 1.882 |
| C8:C10 | 1.401 |
| C10:N11 | 1.322 |
| N11:C5 | 1.335 |

| angle | value (degrees) |
| --- | --- |
| F1-C2-F3 | 107.7 |
| F1-C2-F4 | 107.7 |
| F1-C2-C5 | 111.3 |
| F3-C2-F4 | 107.7 |
| F3-C2-C5 | 110.9 |
| F4-C2-C5 | 111.3 |
| C2-C5-C6 | 122.0 |
| C2-C5-N11 | 115.4 |
| C6-C5-N11 | 122.6 |
| C5-C6-N7 | 121.0 |
| C6-N7-C8 | 116.1 |
| N7-C8-Br9 | 118.0 |
| N7-C8-C10 | 123.2 |
| Br9-C8-C10 | 118.8 |

## c1ccc2c(c1)CO[C@@H]1CCCC[C@@H]21

| bond | length (Å) |
| --- | --- |
| C1:C2 | 1.391 |
| C2:C3 | 1.389 |
| C3:C4 | 1.397 |
| C4:C5 | 1.397 |
| C5:C6 | 1.394 |
| C5-C7 | 1.508 |
| C7-O8 | 1.410 |
| O8-C9 | 1.417 |
| C9-C10 | 1.512 |
| C10-C11 | 1.526 |
| C11-C12 | 1.525 |
| C12-C13 | 1.526 |
| C13-C14 | 1.529 |
| C6:C1 | 1.387 |
| C14-C9 | 1.524 |
| C14-C4 | 1.513 |

| angle | value (degrees) |
| --- | --- |
| C2-C1-C6 | 119.4 |
| C1-C2-C3 | 119.9 |
| C2-C3-C4 | 121.2 |
| C3-C4-C5 | 118.6 |
| C3-C4-C14 | 122.1 |
| C5-C4-C14 | 119.3 |
| C4-C5-C6 | 120.1 |
| C4-C5-C7 | 120.8 |
| C6-C5-C7 | 119.1 |
| C5-C6-C1 | 120.8 |
| C5-C7-O8 | 113.4 |
| C7-O8-C9 | 110.8 |
| O8-C9-C10 | 108.8 |
| O8-C9-C14 | 109.9 |

## c1ccc2c(c1)CO[C@@H]1CCCC[C@H]21

| bond | length (Å) |
| --- | --- |
| C1:C2 | 1.393 |
| C2:C3 | 1.388 |
| C3:C4 | 1.396 |
| C4:C5 | 1.395 |
| C5:C6 | 1.395 |
| C5-C7 | 1.508 |
| C7-O8 | 1.411 |
| O8-C9 | 1.424 |
| C9-C10 | 1.516 |
| C10-C11 | 1.524 |
| C11-C12 | 1.524 |
| C12-C13 | 1.524 |
| C13-C14 | 1.534 |
| C6:C1 | 1.387 |
| C14-C9 | 1.527 |
| C14-C4 | 1.507 |

| angle | value (degrees) |
| --- | --- |
| C2-C1-C6 | 119.7 |
| C1-C2-C3 | 119.7 |
| C2-C3-C4 | 121.0 |
| C3-C4-C5 | 119.1 |
| C3-C4-C14 | 121.0 |
| C5-C4-C14 | 119.9 |
| C4-C5-C6 | 119.8 |
| C4-C5-C7 | 120.3 |
| C6-C5-C7 | 119.8 |
| C5-C6-C1 | 120.7 |
| C5-C7-O8 | 113.4 |
| C7-O8-C9 | 111.1 |
| O8-C9-C10 | 108.1 |
| O8-C9-C14 | 108.9 |

## CC(=O)Nc1ccccc1NCc1cc2c[nH]nc2nn1

| bond | length (Å) |
| --- | --- |
| C1-C2 | 1.507 |
| C2=O3 | 1.224 |
| C2-N4 | 1.357 |
| N4-C5 | 1.424 |
| C5:C6 | 1.390 |
| C6:C7 | 1.387 |
| C7:C8 | 1.389 |
| C8:C9 | 1.387 |
| C9:C10 | 1.402 |
| C10-N11 | 1.388 |
| N11-C12 | 1.446 |
| C12-C13 | 1.513 |
| C13:C14 | 1.371 |
| C14:C15 | 1.404 |
| C15:C16 | 1.391 |
| C16:N17 | 1.349 |
| N17:N18 | 1.334 |
| N18:C19 | 1.347 |
| C19:N20 | 1.357 |
| N20:N21 | 1.297 |
| C10:C5 | 1.407 |
| N21:C13 | 1.376 |
| C19:C15 | 1.420 |

| angle | value (degrees) |
| --- | --- |
| C1-C2-O3 | 121.6 |
| C1-C2-N4 | 115.6 |
| O3-C2-N4 | 122.8 |
| C2-N4-C5 | 126.0 |
| N4-C5-C6 | 117.5 |
| N4-C5-C10 | 121.7 |
| C6-C5-C10 | 120.7 |
| C5-C6-C7 | 121.1 |
| C6-C7-C8 | 118.7 |
| C7-C8-C9 | 120.7 |
| C8-C9-C10 | 121.4 |
| C9-C10-N11 | 122.2 |
| C9-C10-C5 | 117.4 |
| N11-C10-C5 | 120.3 |

## C#Cc1cnc(C(C)=O)nc1

| bond | length (Å) |
| --- | --- |
| C1#C2 | 1.206 |
| C2-C3 | 1.424 |
| C3:C4 | 1.394 |
| C4:N5 | 1.330 |
| N5:C6 | 1.335 |
| C6-C7 | 1.517 |
| C7-C8 | 1.502 |
| C7=O9 | 1.207 |
| C6:N10 | 1.335 |
| N10:C11 | 1.326 |
| C11:C3 | 1.399 |

| angle | value (degrees) |
| --- | --- |
| C1-C2-C3 | 179.9 |
| C2-C3-C4 | 122.0 |
| C2-C3-C11 | 122.0 |
| C4-C3-C11 | 116.0 |
| C3-C4-N5 | 122.1 |
| C4-N5-C6 | 116.6 |
| N5-C6-C7 | 116.4 |
| N5-C6-N10 | 126.5 |
| C7-C6-N10 | 117.1 |
| C6-C7-C8 | 116.8 |
| C6-C7-O9 | 120.1 |
| C8-C7-O9 | 123.2 |
| C6-N10-C11 | 116.3 |
| N10-C11-C3 | 122.5 |